Isomers (computed, gas phase, 298.15 K, ±1.2 kJ/mol):

**C6H9NO**

isomer,enthalpy above the lowest of these (kJ/mol)
Cc1cocc1CN,8
CCOc1ccc[nH]1,0

**C11H10F3NO3**

isomer,enthalpy above the lowest of these (kJ/mol)
COC(=O)/C(Cc1ccc(C(F)(F)F)cc1)=N\O,13
COC(=O)/C(Cc1ccc(C(F)(F)F)cc1)=N/O,0

**C13H11ClO3**

isomer,enthalpy above the lowest of these (kJ/mol)
C=C/C=C(\C(=O)C(=O)OC)c1ccc(Cl)cc1,6
C=C/C=C(/C(=O)C(=O)OC)c1ccc(Cl)cc1,0